Computed effects of one substituent (isolated molecules, 298.15 K, from a machine-learned potential, ±2 kJ/mol):

Bond dissociation enthalpy:

{"substituent": "methoxy", "molecule": "C=CSC(C=C)OC", "product": "C=C[S] + C=C[CH]OC", "bond_dissociation_enthalpy_kj_per_mol": 215}
{"substituent": "mercapto", "molecule": "C=CSC(S)C=C", "product": "C=C[S] + C=C[CH]S", "bond_dissociation_enthalpy_kj_per_mol": 205}
{"substituent": "4-methylphenyl", "molecule": "C=CSC(C=C)c1ccc(C)cc1", "product": "C=C[S] + C=C[CH]c1ccc(C)cc1", "bond_dissociation_enthalpy_kj_per_mol": 193}
{"substituent": "trimethylsilyl", "molecule": "C=CSC(C=C)[Si](C)(C)C", "product": "C=C[S] + C=C[CH][Si](C)(C)C", "bond_dissociation_enthalpy_kj_per_mol": 227}
{"substituent": "phenyl", "molecule": "C=CSC(C=C)c1ccccc1", "product": "C=C[S] + C=C[CH]c1ccccc1", "bond_dissociation_enthalpy_kj_per_mol": 193}
{"substituent": "4-nitrophenyl", "molecule": "C=CSC(C=C)c1ccc([N+](=O)[O-])cc1", "product": "C=C[S] + C=C[CH]c1ccc([N+](=O)[O-])cc1", "bond_dissociation_enthalpy_kj_per_mol": 189}
{"substituent": "4-chlorophenyl", "molecule": "C=CSC(C=C)c1ccc(Cl)cc1", "product": "C=C[S] + C=C[CH]c1ccc(Cl)cc1", "bond_dissociation_enthalpy_kj_per_mol": 192}
{"substituent": "methoxymethyl", "molecule": "C=CSC(C=C)COC", "product": "C=C[S] + C=C[CH]COC", "bond_dissociation_enthalpy_kj_per_mol": 226}
{"substituent": "ethyl", "molecule": "C=CSC(C=C)CC", "product": "C=C[S] + C=C[CH]CC", "bond_dissociation_enthalpy_kj_per_mol": 229}
{"substituent": "2-furyl", "molecule": "C=CSC(C=C)c1ccco1", "product": "C=C[S] + C=C[CH]c1ccco1", "bond_dissociation_enthalpy_kj_per_mol": 178}
{"substituent": "2-thienyl", "molecule": "C=CSC(C=C)c1cccs1", "product": "C=C[S] + C=C[CH]c1cccs1", "bond_dissociation_enthalpy_kj_per_mol": 189}
{"substituent": "cyanomethyl", "molecule": "C=CSC(C=C)CC#N", "product": "C=C[S] + C=C[CH]CC#N", "bond_dissociation_enthalpy_kj_per_mol": 225}
{"substituent": "nitro", "molecule": "C=CSC(C=C)[N+](=O)[O-]", "product": "C=C[S] + C=C[CH][N+](=O)[O-]", "bond_dissociation_enthalpy_kj_per_mol": 208}
{"substituent": "vinyl", "molecule": "C=CSC(C=C)C=C", "product": "C=C[S] + C=C[CH]C=C", "bond_dissociation_enthalpy_kj_per_mol": 180}
{"substituent": "methyl", "molecule": "C=CSC(C)C=C", "product": "C=C[S] + C=C[CH]C", "bond_dissociation_enthalpy_kj_per_mol": 224}
{"substituent": "4-methoxyphenyl", "molecule": "C=CSC(C=C)c1ccc(OC)cc1", "product": "C=C[S] + C=C[CH]c1ccc(OC)cc1", "bond_dissociation_enthalpy_kj_per_mol": 192}
{"substituent": "acetoxy", "molecule": "C=CSC(C=C)OC(C)=O", "product": "C=C[S] + C=C[CH]OC(C)=O", "bond_dissociation_enthalpy_kj_per_mol": 216}
{"substituent": "isopropyl", "molecule": "C=CSC(C=C)C(C)C", "product": "C=C[S] + C=C[CH]C(C)C", "bond_dissociation_enthalpy_kj_per_mol": 226}
{"substituent": "methoxycarbonyl", "molecule": "C=CSC(C=C)C(=O)OC", "product": "C=C[S] + C=C[CH]C(=O)OC", "bond_dissociation_enthalpy_kj_per_mol": 199}
{"substituent": "amino", "molecule": "C=CSC(N)C=C", "product": "C=C[S] + C=C[CH]N", "bond_dissociation_enthalpy_kj_per_mol": 201}

{"substituent": "phenoxy", "molecule": "[SiH3]CO[SiH2]Oc1ccccc1", "product": "[O]C[SiH3] + [SiH2]Oc1ccccc1", "bond_dissociation_enthalpy_kj_per_mol": 474}
{"substituent": "H", "molecule": "[SiH3]CO[SiH3]", "product": "[O]C[SiH3] + [SiH3]", "bond_dissociation_enthalpy_kj_per_mol": 437}
{"substituent": "4-nitrophenyl", "molecule": "O=[N+]([O-])c1ccc([SiH2]OC[SiH3])cc1", "product": "O=[N+]([O-])c1ccc([SiH2])cc1 + [O]C[SiH3]", "bond_dissociation_enthalpy_kj_per_mol": 443}
{"substituent": "2-thienyl", "molecule": "[SiH3]CO[SiH2]c1cccs1", "product": "[O]C[SiH3] + [SiH2]c1cccs1", "bond_dissociation_enthalpy_kj_per_mol": 446}
{"substituent": "ethyl", "molecule": "CC[SiH2]OC[SiH3]", "product": "CC[SiH2] + [O]C[SiH3]", "bond_dissociation_enthalpy_kj_per_mol": 451}
{"substituent": "4-chlorophenyl", "molecule": "[SiH3]CO[SiH2]c1ccc(Cl)cc1", "product": "[O]C[SiH3] + [SiH2]c1ccc(Cl)cc1", "bond_dissociation_enthalpy_kj_per_mol": 444}
{"substituent": "isopropenyl", "molecule": "C=C(C)[SiH2]OC[SiH3]", "product": "C=C(C)[SiH2] + [O]C[SiH3]", "bond_dissociation_enthalpy_kj_per_mol": 444}
{"substituent": "allyl", "molecule": "C=CC[SiH2]OC[SiH3]", "product": "C=CC[SiH2] + [O]C[SiH3]", "bond_dissociation_enthalpy_kj_per_mol": 452}

Deprotonation enthalpy:

{"substituent": "methoxycarbonyl", "molecule": "COC(=O)c1cc2cccc(S(C)(=O)=O)c2[nH]1", "product": "COC(=O)c1cc2cccc(S(C)(=O)=O)c2[n-]1", "deprotonation_enthalpy_kj_per_mol": 1399}
{"substituent": "acetoxy", "molecule": "CC(=O)Oc1cc2cccc(S(C)(=O)=O)c2[nH]1", "product": "CC(=O)Oc1cc2cccc(S(C)(=O)=O)c2[n-]1", "deprotonation_enthalpy_kj_per_mol": 1391}
{"substituent": "carboxy", "molecule": "CS(=O)(=O)c1cccc2cc(C(=O)O)[nH]c12", "product": "CS(=O)(=O)c1cccc2cc(C(=O)O)[n-]c12", "deprotonation_enthalpy_kj_per_mol": 1362}
{"substituent": "methylthio", "molecule": "CSc1cc2cccc(S(C)(=O)=O)c2[nH]1", "product": "CSc1cc2cccc(S(C)(=O)=O)c2[n-]1", "deprotonation_enthalpy_kj_per_mol": 1398}
{"substituent": "amino", "molecule": "CS(=O)(=O)c1cccc2cc(N)[nH]c12", "product": "CS(=O)(=O)c1cccc2cc(N)[n-]c12", "deprotonation_enthalpy_kj_per_mol": 1410}
{"substituent": "hydroxymethyl", "molecule": "CS(=O)(=O)c1cccc2cc(CO)[nH]c12", "product": "CS(=O)(=O)c1cccc2cc(CO)[n-]c12", "deprotonation_enthalpy_kj_per_mol": 1395}
{"substituent": "formyl", "molecule": "CS(=O)(=O)c1cccc2cc(C=O)[nH]c12", "product": "CS(=O)(=O)c1cccc2cc(C=O)[n-]c12", "deprotonation_enthalpy_kj_per_mol": 1383}
{"substituent": "dimethylamino", "molecule": "CN(C)c1cc2cccc(S(C)(=O)=O)c2[nH]1", "product": "CN(C)c1cc2cccc(S(C)(=O)=O)c2[n-]1", "deprotonation_enthalpy_kj_per_mol": 1410}
{"substituent": "ethyl", "molecule": "CCc1cc2cccc(S(C)(=O)=O)c2[nH]1", "product": "CCc1cc2cccc(S(C)(=O)=O)c2[n-]1", "deprotonation_enthalpy_kj_per_mol": 1421}
{"substituent": "acetamido", "molecule": "CC(=O)Nc1cc2cccc(S(C)(=O)=O)c2[nH]1", "product": "CC(=O)Nc1cc2cccc(S(C)(=O)=O)c2[n-]1", "deprotonation_enthalpy_kj_per_mol": 1387}
{"substituent": "cyclopropyl", "molecule": "CS(=O)(=O)c1cccc2cc(C3CC3)[nH]c12", "product": "CS(=O)(=O)c1cccc2cc(C3CC3)[n-]c12", "deprotonation_enthalpy_kj_per_mol": 1413}
{"substituent": "fluoro", "molecule": "CS(=O)(=O)c1cccc2cc(F)[nH]c12", "product": "CS(=O)(=O)c1cccc2cc(F)[n-]c12", "deprotonation_enthalpy_kj_per_mol": 1379}
{"substituent": "isopropyl", "molecule": "CC(C)c1cc2cccc(S(C)(=O)=O)c2[nH]1", "product": "CC(C)c1cc2cccc(S(C)(=O)=O)c2[n-]1", "deprotonation_enthalpy_kj_per_mol": 1418}
{"substituent": "nitro", "molecule": "CS(=O)(=O)c1cccc2cc([N+](=O)[O-])[nH]c12", "product": "CS(=O)(=O)c1cccc2cc([N+](=O)[O-])[n-]c12", "deprotonation_enthalpy_kj_per_mol": 1353}
{"substituent": "H", "molecule": "CS(=O)(=O)c1cccc2cc[nH]c12", "product": "CS(=O)(=O)c1cccc2cc[n-]c12", "deprotonation_enthalpy_kj_per_mol": 1421}
{"substituent": "cyano", "molecule": "CS(=O)(=O)c1cccc2cc(C#N)[nH]c12", "product": "CS(=O)(=O)c1cccc2cc(C#N)[n-]c12", "deprotonation_enthalpy_kj_per_mol": 1359}
{"substituent": "trifluoromethyl", "molecule": "CS(=O)(=O)c1cccc2cc(C(F)(F)F)[nH]c12", "product": "CS(=O)(=O)c1cccc2cc(C(F)(F)F)[n-]c12", "deprotonation_enthalpy_kj_per_mol": 1372}
{"substituent": "methylsulfonyl", "molecule": "CS(=O)(=O)c1cc2cccc(S(C)(=O)=O)c2[nH]1", "product": "CS(=O)(=O)c1cc2cccc(S(C)(=O)=O)c2[n-]1", "deprotonation_enthalpy_kj_per_mol": 1355}
{"substituent": "hydroxy", "molecule": "CS(=O)(=O)c1cccc2cc(O)[nH]c12", "product": "CS(=O)(=O)c1cccc2cc(O)[n-]c12", "deprotonation_enthalpy_kj_per_mol": 1391}
{"substituent": "carbamoyl", "molecule": "CS(=O)(=O)c1cccc2cc(C(N)=O)[nH]c12", "product": "CS(=O)(=O)c1cccc2cc(C(N)=O)[n-]c12", "deprotonation_enthalpy_kj_per_mol": 1376}